Computed tautomers (gas phase, 298.15 K, ±3 kJ/mol):

tautomer A: tautomer B, ΔH (A to B) (kJ/mol), ΔG (A to B) (kJ/mol)
CN(CC1CCC1)C(O)=CS(C)(=O)=O: CN(CC1CCC1)C(=O)CS(C)(=O)=O, -53.9, -56.1
CCCNC(O)=CC(F)(F)F: CCCNC(=O)CC(F)(F)F, -86.4, -86.5
CCCN=C(O)CC(F)(F)F: CCCNC(=O)CC(F)(F)F, -60.5, -60.5
CN(C)C1=C(O)OC1: CN(C)C1COC1=O, -138.5, -131.8
C=c1ccc(=CN=C(O)CCN)cc1: Cc1ccc(C=NC(=O)CCN)cc1, -104.4, -109.3
Cc1ccc(C=NC(O)=CCN)cc1: Cc1ccc(C=NC(=O)CCN)cc1, -39.2, -42.0
C=c1ccc(=CNC(=O)CCN)cc1: Cc1ccc(C=NC(=O)CCN)cc1, -45.6, -50.9
C=c1ccc(=CNC(O)=CCN)cc1: Cc1ccc(C=NC(=O)CCN)cc1, -131.9, -137.5